**Geometry, computed (isolated molecules, Å, at the energy minimum)**

46
C14H22N6O3S
H -2.6256 3.1869 -1.4471
C -0.4392 -0.3787 -2.0526
H 3.8581 -2.7466 -1.4055
H -0.1975 -1.1802 -4.0091
H 2.8591 -4.0050 -0.6741
O 3.6144 -3.5832 -3.9171
C -0.3667 -0.4139 -0.6829
N 1.7499 -2.5401 -1.6061
H 2.2619 -4.7756 -3.0171
C 1.6398 -1.7017 -0.4151
H -0.9206 2.2498 1.6539
N -0.9571 0.6122 -0.0119
N -2.3754 3.3181 0.5429
N 2.3459 -0.7589 -3.2472
H -0.2295 3.0208 3.9114
H 2.1205 -2.2498 0.3914
H -1.8095 2.2522 5.6342
H -1.5377 0.7778 3.6739
H 3.9152 -5.0255 -2.4604
H 1.6204 -2.6496 -3.6484
H -3.1307 3.1034 4.8419
H 0.2022 -1.3025 0.9973
C -1.2013 3.5177 3.9922
H 2.1840 -0.7600 -0.5604
C -2.8941 1.8188 2.3761
C 1.4140 -1.9470 -2.8472
C -2.4560 1.3663 3.7651
C -1.4838 1.4654 -0.8604
N 0.2695 -1.4447 0.0010
C -0.0311 -1.4768 -2.9774
O 1.9725 -0.0365 -4.1528
H -2.4297 4.5027 2.6830
S -1.2666 1.0414 -2.5214
C -2.1977 2.7154 -0.5637
C 2.9618 -3.3626 -1.5509
H -3.0134 0.9650 1.7085
H 4.3809 -3.0499 -3.6935
H -0.6419 -2.3590 -2.7745
C -1.8634 2.7864 1.7889
H -3.2099 0.7123 4.2049
H -3.8535 2.3410 2.4340
H -1.0511 4.4141 4.5930
O 3.4132 -0.6558 -2.6609
N -1.5933 3.9297 2.6493
C -2.1922 2.5705 4.6624
C 3.1856 -4.2643 -2.7474

Structure: O=[N+]([O-])[C@@H]1Cc2sc(/C=N\[C@@H]3CCCCN3)nc2NCN1CCO